## Computed isomers (isolated molecules, 298.15 K)

### C12H22N6O2S (±4 kJ/mol)

| isomer | enthalpy above the lowest of these (kJ/mol) |
| --- | --- |
| NCc1nnc(NS(=O)(=O)[C@@H]2NCC[C@H]3CCCC[C@@H]32)[nH]1 | 0.0 |
| C[C@@H](c1c[nH]nn1)[C@H]1C[C@@H](S(=O)(=O)N[C@H]2CCNCN2)C1 | 167.3 |
| CS/C(=N/O)[C@@H]1CCNC[C@@H](N)[C@]1(/C=N/O)/C=N/[C@@H]1CN1 | 502.8 |

### C14H17Cl (±1 kJ/mol)

| isomer | enthalpy above the lowest of these (kJ/mol) |
| --- | --- |
| CC(C)(C)/C=C/C=C/c1ccc(Cl)cc1 | 0.0 |
| CC(C)(C)/C=C/C=C\c1ccc(Cl)cc1 | 9.2 |
| CC(C)(C)/C=C\C=C\c1ccc(Cl)cc1 | 16.5 |
| CC(C)(C)/C=C\C=C/c1ccc(Cl)cc1 | 27.5 |

### C13H16O3 (±1.1 kJ/mol)

| isomer | enthalpy above the lowest of these (kJ/mol) |
| --- | --- |
| O=C1OC[C@@H](Cc2ccccc2)[C@@H]1CCO | 0.0 |
| O=C1OC[C@@H](Cc2ccccc2)[C@H]1CCO | 5.0 |

### C12H16N2S (±1 kJ/mol)

| isomer | enthalpy above the lowest of these (kJ/mol) |
| --- | --- |
| c1cnnc(C[C@@H]2C[C@@H]3C[C@@H]3CCS2)c1 | 0.0 |
| c1cnnc(C[C@@H]2C[C@H]3C[C@H]3CCS2)c1 | 0.1 |
| c1cnnc(C[C@@H]2C[C@H]3C[C@@H]3CCS2)c1 | 26.0 |
| c1cnnc(C[C@@H]2C[C@@H]3C[C@H]3CCS2)c1 | 28.1 |

### C8H17BrN2O (±2 kJ/mol)

| isomer | enthalpy above the lowest of these (kJ/mol) |
| --- | --- |
| CC(=O)NC[C@@H](Br)CCN(C)C | 0.0 |
| NN[C@@H]1C[C@@H](CO)CCC[C@H]1Br | 114.2 |

### C9H13F (±0.8 kJ/mol)

| isomer | enthalpy above the lowest of these (kJ/mol) |
| --- | --- |
| C=C(C)[C@@H]1C[C@@H]1/C=C/CF | 0.0 |
| C=C(C)[C@@H]1C[C@H]1/C=C/CF | 5.8 |
| C=C(C)[C@@H]1C[C@H]1/C=C\CF | 6.0 |
| C=C(C)[C@@H]1C[C@@H]1/C=C\CF | 6.9 |

### C5H8F2O2S (±1.9 kJ/mol)

| isomer | enthalpy above the lowest of these (kJ/mol) |
| --- | --- |
| CSCOC(=O)CC(F)F | 0.0 |
| O=C(CCO)SCC(F)F | 6.6 |
| O=C(CC(F)F)SCCO | 12.1 |
| COCOC(=S)CC(F)F | 96.0 |
| C/C(=C\C(F)F)S(C)(=O)=O | 101.8 |
| CS(=O)(=O)[C@@H]1C[C@H]1C(F)F | 108.9 |

### C9H20N2O4S2 (±1.1 kJ/mol)

| isomer | enthalpy above the lowest of these (kJ/mol) |
| --- | --- |
| COC[C@@]1(N)CC[C@](C)(S(N)(=O)=O)S[C@H]1OC | 0.0 |
| COC[C@@]1(N)CC[C@@](C)(S(N)(=O)=O)S[C@@H]1OC | 1.3 |
| COC[C@@]1(N)CC[C@](C)(S(N)(=O)=O)S[C@@H]1OC | 12.1 |